**Computed geometry and vibrations (gas phase, Å, at the energy minimum)**

CO[C@@H]1C[C@@H](NN)[C@H](S)[C@](Cl)(CSc2cnnnc2)C1, C11H18ClN5OS2

38
CO[C@@H]1C[C@@H](NN)[C@H](S)[C@](Cl)(CSc2cnnnc2)C1 C11H18ClN5OS2
C -3.910 -0.582 2.794
O -3.023 -1.078 1.813
C -1.915 -0.229 1.582
C -2.287 0.953 0.695
C -1.071 1.811 0.357
N -0.657 2.487 1.583
N 0.366 3.456 1.425
C 0.072 0.972 -0.247
S -0.241 0.670 -2.018
C 0.395 -0.324 0.524
Cl 1.281 0.128 2.046
C 1.332 -1.271 -0.221
S 2.889 -0.454 -0.665
C 3.267 -1.219 -2.188
C 4.177 -0.608 -3.046
N 4.532 -1.141 -4.210
N 4.012 -2.298 -4.598
N 3.152 -2.940 -3.833
C 2.784 -2.432 -2.654
C -0.868 -1.088 0.898
H -4.399 0.342 2.476
H -4.668 -1.344 2.948
H -3.386 -0.399 3.736
H -1.521 0.136 2.535
H -3.033 1.582 1.184
H -2.753 0.568 -0.215
H -1.345 2.541 -0.418
H -1.458 2.971 1.964
H 1.257 2.991 1.543
H 0.343 3.871 0.497
H 0.976 1.581 -0.279
H -1.483 0.189 -1.900
H 1.533 -2.134 0.411
H 0.843 -1.586 -1.140
H 4.637 0.342 -2.805
H 2.089 -3.041 -2.094
H -1.305 -1.491 -0.021
H -0.611 -1.932 1.537

Frequencies (harmonic, cm-1): 9, 27, 43, 58, 79, 90, 92, 108, 133, 143, 167, 187, 202, 217, 228, 235, 248, 275, 311, 328, 339, 371, 374, 377, 394, 422, 433, 449, 459, 503, 516, 585, 645, 667, 700, 723, 768, 776, 781, 795, 857, 881, 890, 917, 920, 942, 946, 954, 966, 970, 1013, 1035, 1045, 1076, 1082, 1100, 1134, 1137, 1160, 1172, 1184, 1186, 1187, 1197, 1208, 1231, 1248, 1274, 1289, 1294, 1311, 1319, 1331, 1354, 1374, 1383, 1394, 1398, 1406, 1420, 1456, 1479, 1482, 1494, 1504, 1517, 1520, 1539, 1572, 1679, 2704, 2955, 3005, 3026, 3036, 3044, 3065, 3071, 3088, 3088, 3104, 3140, 3143, 3182, 3203, 3426, 3523, 3559
Zero-point energy: 188.8 kcal/mol
Entropy at 298.15 K (vibrations below 60 cm^-1 counted as 60): 627.0 J/(mol K)
Rotational constants (GHz): 0.506, 0.142, 0.135

CO[C@@H]1C[C@H](NN)[C@@H](S)[C@@](Cl)(CSc2cnnnc2)C1, C11H18ClN5OS2

38
CO[C@@H]1C[C@H](NN)[C@@H](S)[C@@](Cl)(CSc2cnnnc2)C1 C11H18ClN5OS2
C -1.943 2.097 2.376
O -0.982 1.127 2.738
C -0.401 0.473 1.629
C 0.275 -0.777 2.152
C 1.016 -1.549 1.060
N 1.727 -2.719 1.572
N 2.655 -2.358 2.594
C 1.998 -0.638 0.306
S 2.850 -1.528 -1.038
C 1.296 0.624 -0.226
Cl 2.564 1.721 -0.896
C 0.333 0.291 -1.367
S -0.635 1.735 -1.864
C -1.647 1.035 -3.096
C -1.608 -0.267 -3.573
N -2.445 -0.702 -4.521
N -3.343 0.104 -5.044
N -3.433 1.370 -4.646
C -2.618 1.829 -3.705
C 0.633 1.355 0.938
H -1.499 2.933 1.830
H -2.377 2.471 3.298
H -2.731 1.654 1.759
H -1.197 0.207 0.920
H 0.985 -0.472 2.923
H -0.470 -1.426 2.617
H 0.295 -1.956 0.344
H 1.049 -3.390 1.915
H 3.427 -3.007 2.549
H 2.241 -2.421 3.516
H 2.750 -0.303 1.021
H 2.759 -2.710 -0.415
H -0.357 -0.489 -1.046
H 0.901 -0.074 -2.219
H -0.905 -1.006 -3.216
H -2.754 2.868 -3.434
H 0.189 2.283 0.581
H 1.402 1.618 1.666

Frequencies (harmonic, cm-1): 15, 33, 41, 60, 65, 75, 98, 119, 124, 155, 159, 175, 181, 214, 237, 260, 270, 280, 299, 322, 324, 341, 373, 379, 400, 425, 429, 441, 478, 502, 519, 562, 630, 667, 716, 769, 776, 777, 780, 819, 844, 881, 908, 914, 926, 945, 950, 959, 961, 966, 1022, 1034, 1050, 1072, 1080, 1105, 1132, 1137, 1146, 1163, 1183, 1184, 1190, 1205, 1212, 1229, 1247, 1260, 1297, 1302, 1309, 1318, 1329, 1333, 1359, 1383, 1389, 1398, 1401, 1419, 1477, 1483, 1489, 1501, 1503, 1509, 1517, 1538, 1572, 1678, 2682, 2968, 3006, 3035, 3041, 3059, 3062, 3069, 3083, 3096, 3115, 3134, 3145, 3181, 3209, 3478, 3494, 3590
Zero-point energy: 188.9 kcal/mol
Entropy at 298.15 K (vibrations below 60 cm^-1 counted as 60): 630.5 J/(mol K)
Rotational constants (GHz): 0.360, 0.160, 0.143

CC(=O)NN[C@H]1C[C@@H](Oc2ncc(Cl)cn2)C1, C10H13ClN4O2

30
CC(=O)NN[C@H]1C[C@@H](Oc2ncc(Cl)cn2)C1 C10H13ClN4O2
C -3.133 -2.354 -1.591
C -1.670 -2.565 -1.306
O -0.824 -2.622 -2.180
N -1.345 -2.684 0.016
N -0.057 -3.117 0.370
C 0.824 -2.007 0.712
C 0.881 -0.707 -0.125
C 1.035 0.047 1.202
O 0.255 1.226 1.395
C 0.644 2.320 0.740
N -0.142 3.381 0.948
C 0.209 4.492 0.318
C 1.325 4.548 -0.510
Cl 1.761 6.003 -1.322
C 2.065 3.391 -0.655
N 1.729 2.262 -0.027
C 0.451 -1.158 1.940
H -3.515 -3.230 -2.112
H -3.234 -1.499 -2.255
H -3.719 -2.185 -0.691
H -2.067 -2.948 0.663
H 0.313 -3.572 -0.459
H 1.816 -2.443 0.825
H 1.656 -0.599 -0.877
H -0.095 -0.492 -0.560
H 2.074 0.253 1.449
H -0.410 5.367 0.470
H 2.943 3.364 -1.286
H -0.630 -1.045 2.001
H 0.858 -1.429 2.910

Frequencies (harmonic, cm-1): 18, 38, 51, 60, 74, 90, 114, 117, 155, 239, 247, 294, 304, 317, 355, 401, 423, 429, 459, 502, 514, 531, 569, 622, 644, 671, 691, 721, 797, 800, 812, 843, 892, 936, 959, 974, 981, 988, 1001, 1035, 1037, 1060, 1088, 1103, 1124, 1163, 1170, 1197, 1212, 1219, 1236, 1256, 1277, 1294, 1300, 1306, 1369, 1389, 1406, 1410, 1412, 1465, 1474, 1477, 1483, 1500, 1508, 1562, 1592, 1629, 1752, 3058, 3074, 3083, 3087, 3097, 3141, 3145, 3153, 3160, 3185, 3189, 3478, 3631
Zero-point energy: 148.1 kcal/mol
Entropy at 298.15 K (vibrations below 60 cm^-1 counted as 60): 544.0 J/(mol K)
Rotational constants (GHz): 0.860, 0.166, 0.155

CC(=O)c1cocc1Cc1ccccc1, C13H12O2

27
CC(=O)c1cocc1Cc1ccccc1 C13H12O2
C 3.391 0.030 3.107
C 2.043 -0.150 2.454
O 1.091 -0.591 3.072
C 1.915 0.226 1.039
C 2.896 0.732 0.238
O 2.431 0.963 -1.003
C 1.112 0.596 -1.002
C 0.733 0.137 0.214
C -0.625 -0.355 0.618
C -1.611 -0.296 -0.517
C -2.369 0.853 -0.739
C -3.257 0.925 -1.807
C -3.397 -0.156 -2.671
C -2.644 -1.307 -2.460
C -1.757 -1.373 -1.390
H 3.326 -0.279 4.145
H 3.702 1.074 3.053
H 4.142 -0.568 2.591
H 3.930 0.970 0.410
H 0.589 0.720 -1.932
H -0.981 0.239 1.461
H -0.537 -1.375 0.994
H -2.265 1.694 -0.066
H -3.843 1.820 -1.961
H -4.090 -0.105 -3.498
H -2.751 -2.153 -3.123
H -1.174 -2.270 -1.227

Frequencies (harmonic, cm-1): 24, 30, 60, 62, 105, 130, 175, 231, 245, 264, 339, 398, 410, 474, 508, 555, 599, 614, 629, 638, 671, 704, 714, 784, 790, 830, 837, 860, 899, 934, 938, 960, 987, 1005, 1019, 1048, 1050, 1079, 1083, 1100, 1172, 1188, 1198, 1207, 1217, 1234, 1254, 1327, 1333, 1351, 1361, 1394, 1439, 1477, 1478, 1487, 1487, 1534, 1579, 1633, 1633, 1655, 1736, 3047, 3057, 3094, 3119, 3165, 3170, 3171, 3186, 3195, 3207, 3275, 3289
Zero-point energy: 136.0 kcal/mol
Entropy at 298.15 K (vibrations below 60 cm^-1 counted as 60): 485.0 J/(mol K)
Rotational constants (GHz): 1.416, 0.316, 0.285

O=C(O)[C@H]1[C@@H]2C[C@@H]21, C5H6O2

13
O=C(O)[C@H]1[C@@H]2C[C@@H]21 C5H6O2
O 0.411 -2.126 0.685
C -0.554 -1.474 0.380
O -1.806 -1.972 0.389
C -0.534 -0.051 -0.045
C 0.521 0.800 0.593
C 0.629 1.833 -0.479
C 0.678 0.379 -0.814
H -1.727 -2.891 0.676
H -1.501 0.378 -0.280
H 1.136 0.575 1.444
H -0.253 2.406 -0.749
H 1.563 2.376 -0.538
H 1.437 -0.234 -1.261

Frequencies (harmonic, cm-1): 71, 187, 211, 386, 428, 610, 648, 687, 742, 830, 867, 885, 946, 991, 1049, 1066, 1118, 1121, 1139, 1166, 1174, 1274, 1310, 1340, 1454, 1522, 1812, 3094, 3134, 3199, 3269, 3280, 3774
Zero-point energy: 64.0 kcal/mol
Entropy at 298.15 K (vibrations below 60 cm^-1 counted as 60): 333.3 J/(mol K)
Rotational constants (GHz): 7.542, 1.834, 1.640